## Computed conformers (gas phase, atoms numbered as in the SMILES, hydrogens last, ±0.1 kcal/mol)

### O=C(c1cnn[nH]1)[C@H]1CN[C@@H]2CCC[C@@H]21

conformer,shape,energy above the lowest (kcal/mol)
1,O1-C2-C3-C4 -179°; O1-C2-C8-C9 -96°,0.00
2,O1-C2-C3-C4 178°; O1-C2-C8-C9 -37°,0.00
3,O1-C2-C3-C4 -180°; O1-C2-C8-C9 -79°,0.70
4,O1-C2-C3-C4 179°; O1-C2-C8-C9 119°,1.16
5,O1-C2-C3-C4 -179°; O1-C2-C8-C9 -99°,1.73

### O=C(c1cnncn1)[C@H]([C@H](CO)c1cnncn1)C(F)(F)F

conformer,shape,energy above the lowest (kcal/mol)
1,O1-C2-C3-C4 -16°; O1-C2-C9-C10 105°; C2-C9-C10-C11 80°; C9-C10-C11-O12 50°; C10-C11-O12-H29 -85°; hydrogen bond O12-H···N8 2.10 Å,0.00
2,O1-C2-C3-C4 -3°; O1-C2-C9-C10 40°; C2-C9-C10-C11 180°; C9-C10-C11-O12 -60°; C10-C11-O12-H29 173°,0.07
3,O1-C2-C3-C4 8°; O1-C2-C9-C10 33°; C2-C9-C10-C11 177°; C9-C10-C11-O12 -50°; C10-C11-O12-H29 -53°; hydrogen bond O12-H···N18 2.10 Å,0.34
4,O1-C2-C3-C4 -3°; O1-C2-C9-C10 40°; C2-C9-C10-C11 175°; C9-C10-C11-O12 -180°; C10-C11-O12-H29 -178°,0.48
5,O1-C2-C3-C4 -26°; O1-C2-C9-C10 -109°; C2-C9-C10-C11 166°; C9-C10-C11-O12 -51°; C10-C11-O12-H29 -55°; hydrogen bond O12-H···N18 2.09 Å,2.93

### O=C(c1cnncn1)[C@H]([C@@H](CO)c1cnncn1)C(F)(F)F

conformer,shape,energy above the lowest (kcal/mol)
1,O1-C2-C3-C4 -6°; O1-C2-C9-C10 55°; C2-C9-C10-C11 72°; C9-C10-C11-O12 -54°; C10-C11-O12-H29 172°,0.00
2,O1-C2-C3-C4 -7°; O1-C2-C9-C10 58°; C2-C9-C10-C11 -37°; C9-C10-C11-O12 -61°; C10-C11-O12-H29 78°; hydrogen bond O12-H···O1 2.21 Å,0.63
3,O1-C2-C3-C4 5°; O1-C2-C9-C10 40°; C2-C9-C10-C11 43°; C9-C10-C11-O12 42°; C10-C11-O12-H29 176°,0.86
4,O1-C2-C3-C4 1°; O1-C2-C9-C10 42°; C2-C9-C10-C11 37°; C9-C10-C11-O12 42°; C10-C11-O12-H29 177°,1.32
5,O1-C2-C3-C4 -10°; O1-C2-C9-C10 -127°; C2-C9-C10-C11 45°; C9-C10-C11-O12 49°; C10-C11-O12-H29 54°; hydrogen bond O12-H···N18 2.10 Å,2.02

### O=C(c1cnncn1)[C@H]1NCCCCc2c1cnc1nncnc21

conformer,shape,energy above the lowest (kcal/mol)
1,O1-C2-C3-C4 -3°; O1-C2-C9-N10 -20°,0.00
2,O1-C2-C3-C4 -15°; O1-C2-C9-N10 5°,1.41
3,O1-C2-C3-C4 -11°; O1-C2-C9-N10 -20°; hydrogen bond N10-H···O1 2.15 Å,1.73
4,O1-C2-C3-C4 -6°; O1-C2-C9-N10 122°; hydrogen bond N10-H···N8 2.29 Å,2.42